Calculated isomers (gas phase, 298.15 K)

**C18H31NO2S (±1.3 kJ/mol)**

isomer: enthalpy above the lowest of these (kJ/mol)
CN(CC=O)[C@@]1(CCC[C@@H]2CCCO2)CCS[C@@H]2CCC[C@H]21: 13.7
CN(CC=O)[C@@]1(CCC[C@@H]2CCCO2)CCS[C@@H]2CCC[C@@H]21: 9.2
CN(CC=O)[C@@]1(CCC[C@H]2CCCO2)CCS[C@@H]2CCC[C@H]21: 9.1
CN(CC=O)[C@@]1(CCC[C@@H]2CCCO2)CCS[C@H]2CCC[C@H]21: 0.0

**C4H7FO (±0.7 kJ/mol)**

OCC/C=C\F: 0.4
OCC/C=C/F: 0.0